Geometry (computed, gas phase, Å, at the energy minimum)

**O=C(O)[C@H](O)[C@H](O)COC(F)(F)F, C5H7F3O5**

20
O=C(O)[C@H](O)[C@H](O)COC(F)(F)F C5H7F3O5
O -2.7501 1.8478 1.6263
C -1.7229 1.8672 1.0003
O -1.0453 2.9876 0.7733
C -1.1571 0.5782 0.4080
O -1.8589 -0.5136 0.9273
C 0.3336 0.4110 0.7151
O 1.0773 1.4685 0.1155
C 0.8525 -0.9300 0.2550
O 0.7996 -0.8866 -1.1839
C 1.2963 -1.9669 -1.8090
F 0.6578 -3.0850 -1.4681
F 2.5898 -2.1574 -1.5335
F 1.1689 -1.7842 -3.1087
H -0.1870 2.7558 0.3739
H -1.2763 0.6372 -0.6811
H -2.6158 -0.1345 1.3971
H 0.4869 0.4830 1.7919
H 1.2442 1.2165 -0.7994
H 0.2210 -1.7316 0.6285
H 1.8854 -1.0633 0.5715

Rotational constants (GHz): 1.746, 0.371, 0.343

**O=C(O)C[C@H](O)[C@H](O)C(=O)O, C5H8O6**

19
O=C(O)C[C@H](O)[C@H](O)C(=O)O C5H8O6
O 0.6334 -1.0344 2.0211
C 1.2328 0.0025 1.8319
O 2.1329 0.4674 2.7009
C 1.0640 0.9013 0.6449
C 0.4970 0.2104 -0.5897
O 0.9164 0.9909 -1.6834
C -1.0355 0.1213 -0.5831
O -1.5919 -0.4860 0.5643
C -1.5049 -0.6322 -1.8298
O -1.0984 -0.3798 -2.9378
O -2.3950 -1.5865 -1.5952
H 2.1559 -0.1523 3.4420
H 0.4329 1.7411 0.9448
H 2.0345 1.3179 0.3819
H 0.9077 -0.8053 -0.6525
H 0.4363 0.6658 -2.4601
H -1.4193 1.1419 -0.6646
H -0.8811 -0.8870 1.0936
H -2.5177 -1.5968 -0.6290

Rotational constants (GHz): 2.115, 0.668, 0.540

**O=C(O)C[C@H](O)[C@H](O)CB(O)O, C5H11BO6**

23
O=C(O)C[C@H](O)[C@H](O)CB(O)O C5H11BO6
O -0.4302 2.2991 2.1920
C -0.0492 2.5446 1.0716
O 0.4299 3.7474 0.7237
C -0.0288 1.5653 -0.0664
C -0.9343 0.3784 0.2153
O -0.4694 -0.3641 1.3334
C -1.0094 -0.6133 -0.9395
O -1.7776 -1.7352 -0.5119
C 0.3559 -1.0664 -1.4599
B 1.2344 -1.8467 -0.4029
O 2.4437 -1.3372 -0.0339
O 0.8538 -3.0560 0.1026
H 0.4136 4.2929 1.5208
H 1.0036 1.2277 -0.1792
H -0.3106 2.0790 -0.9856
H -1.9494 0.7372 0.4158
H -0.4762 0.2389 2.0856
H -1.5705 -0.1444 -1.7502
H -1.6444 -1.7929 0.4417
H 0.1551 -1.7374 -2.2995
H 0.9022 -0.2166 -1.8709
H 2.8812 -1.9058 0.6037
H -0.0233 -3.2946 -0.2061

Rotational constants (GHz): 1.490, 0.540, 0.486

**O=C(O)C[C@H](O)[C@H](O)CBr, C5H9BrO4**

19
O=C(O)C[C@H](O)[C@H](O)CBr C5H9BrO4
O -0.7838 -0.2266 2.8537
C 0.2229 -0.7189 2.4002
O 1.1277 -1.3379 3.1725
C 0.6047 -0.7331 0.9498
C -0.2800 0.1908 0.1286
O -1.6380 -0.1964 0.1869
C 0.1204 0.1542 -1.3385
O 1.4777 0.5401 -1.3934
C -0.7670 1.0845 -2.1361
Br -0.2387 1.0530 -4.0120
H 0.7917 -1.2994 4.0774
H 1.6529 -0.4575 0.8514
H 0.5039 -1.7603 0.5912
H -0.1556 1.2176 0.4906
H -1.8866 -0.1538 1.1171
H -0.0126 -0.8683 -1.7092
H 1.7181 0.6229 -2.3214
H -1.8041 0.7752 -2.0988
H -0.6534 2.1141 -1.8100

Rotational constants (GHz): 3.219, 0.305, 0.285

**O=C(O)C[C@H](O)[C@@H](O)CBr, C5H9BrO4**

19
O=C(O)C[C@H](O)[C@@H](O)CBr C5H9BrO4
O -1.7896 2.1438 0.6436
C -1.0195 1.6780 1.4510
O -0.8846 2.1828 2.6852
C -0.1337 0.4891 1.2204
C 0.0223 0.1671 -0.2579
O -1.2305 -0.1090 -0.8642
C 0.8487 -1.0969 -0.4504
O 0.1411 -2.2143 0.0536
C 1.1814 -1.3571 -1.9097
Br 2.4090 -0.0190 -2.6053
H -1.5074 2.9182 2.7548
H 0.8348 0.6791 1.6825
H -0.5772 -0.3633 1.7392
H 0.5141 1.0010 -0.7655
H -1.7862 0.6637 -0.7079
H 1.7735 -1.0226 0.1222
H -0.7689 -2.1087 -0.2474
H 0.2919 -1.3186 -2.5303
H 1.6808 -2.3132 -2.0139

Rotational constants (GHz): 1.609, 0.402, 0.363

**O=C(O)C[C@H](O)[C@H](O)CC(F)(F)F, C6H9F3O4**

22
O=C(O)C[C@H](O)[C@H](O)CC(F)(F)F C6H9F3O4
O -1.4104 1.6163 -2.7391
C -0.9473 2.2709 -1.8342
O -0.8954 3.6102 -1.8736
C -0.3873 1.7164 -0.5581
C -0.2182 0.2076 -0.6282
O -1.4525 -0.4434 -0.8485
C 0.3340 -0.3349 0.6804
O 1.5481 0.3582 0.9121
C 0.5365 -1.8405 0.5790
C 0.7844 -2.4943 1.9071
F 1.0417 -3.7972 1.7773
F -0.2618 -2.3723 2.7309
F 1.8416 -1.9520 2.5517
H -1.2955 3.8782 -2.7109
H -1.0786 1.9759 0.2473
H 0.5598 2.2062 -0.3413
H 0.4928 -0.0346 -1.4265
H -1.7839 -0.1078 -1.6891
H -0.3955 -0.1170 1.4681
H 1.9546 0.0060 1.7062
H 1.3878 -2.0527 -0.0668
H -0.3549 -2.2992 0.1562

Rotational constants (GHz): 2.084, 0.312, 0.291